Distorted molecules: computed positions (Å), displacements from the relaxed shape (Å), forces (eV/Å, ±0.009) and work on the way back, half of force times distance (eV); atoms in the order of the SMILES, hydrogens last

C=C(C)[C@H]1CC[C@H](Cl)C1=O:

atom x y z dx dy dz Fx Fy Fz work
C1 -1.880 0.956 -0.008 0.006 -0.015 -0.025 -0.112 0.064 1.580 0.021
C2 -1.083 0.133 0.708 0.083 0.023 -0.032 -3.258 1.183 2.642 0.164
C3 -1.370 -0.114 2.237 0.024 -0.041 0.027 -2.938 3.162 -3.369 0.146
C4 -0.029 -0.681 0.179 0.029 0.061 0.028 1.093 -1.871 0.434 0.035
C5 0.072 -0.716 -1.296 0.035 0.055 0.081 -1.871 -1.088 -4.282 0.236
C6 1.032 0.432 -1.740 0.038 0.057 -0.001 -0.115 -3.124 -1.750 0.090
C7 2.027 0.358 -0.715 -0.025 0.044 -0.060 2.516 -0.555 3.055 0.135
Cl8 3.280 -0.939 -1.006 0.026 0.030 0.008 -0.308 0.203 -0.183 0.002
C9 1.349 -0.156 0.671 0.056 -0.001 0.080 -2.734 0.424 -8.291 0.408
O10 1.795 -0.106 1.704 0.095 -0.054 -0.014 2.671 0.252 6.367 -0.075
H11 -2.695 1.585 0.458 -0.031 0.027 -0.027 1.111 -0.975 -0.632 0.022
H12 -1.706 0.990 -1.051 0.033 -0.122 -0.007 -0.174 0.514 -0.877 0.031
H13 -2.175 0.582 2.606 -0.001 -0.012 0.036 0.662 -0.666 -0.568 0.007
H14 -0.551 0.132 2.745 -0.075 0.018 -0.023 3.458 0.595 2.292 0.151
H15 -1.679 -1.072 2.419 0.011 0.031 -0.001 -0.545 -2.489 0.328 0.042
H16 -0.111 -1.705 0.594 0.027 0.037 0.012 -0.084 0.393 -0.118 -0.005
H17 -0.994 -0.631 -1.905 -0.062 0.048 -0.046 2.599 -0.239 1.793 0.128
H18 0.485 -1.710 -1.651 0.006 0.005 0.042 -0.298 1.158 0.469 -0.012
H19 0.533 1.315 -1.680 0.049 -0.022 -0.022 -1.419 2.725 0.238 0.067
H20 1.462 0.356 -2.771 0.046 0.067 -0.034 -0.525 -0.232 0.889 0.035
H21 2.611 1.229 -0.504 0.001 0.003 -0.030 0.270 0.568 -0.017 -0.001

Sum of the work: 1.625 eV. Energy above the relaxed shape: 1.612 eV

C=C[C@H](O/C=C/[SiH3])C(=C)C:

atom x y z dx dy dz Fx Fy Fz work
C1 -2.301 -2.161 0.925 -0.018 0.103 -0.010 -0.286 0.822 -2.362 -0.057
C2 -1.503 -1.355 1.563 -0.133 0.128 0.057 2.328 -0.680 2.222 0.135
C3 -0.698 -0.404 0.880 -0.098 -0.006 0.069 4.061 4.767 -2.460 0.298
O4 -1.150 -0.308 -0.492 -0.056 -0.012 0.026 0.259 1.522 -1.712 0.039
C5 -0.742 0.781 -1.356 0.001 -0.012 -0.119 3.409 -0.306 10.137 0.600
C6 0.049 1.802 -0.913 0.002 -0.015 -0.030 -1.233 -2.956 0.886 -0.008
Si7 0.307 3.150 -1.948 -0.041 -0.047 0.117 1.829 2.927 -4.148 0.349
C8 0.899 -0.670 0.824 0.019 0.053 -0.019 -3.125 -0.525 2.028 0.063
C9 1.663 -0.221 1.799 -0.001 -0.043 0.025 1.830 1.503 1.367 0.016
C10 1.424 -1.660 -0.008 0.064 0.058 0.157 -3.081 -3.237 -8.184 0.835
H11 -2.527 -2.088 -0.148 0.022 0.058 -0.043 0.076 0.155 0.795 0.012
H12 -2.680 -2.910 1.471 0.101 0.123 -0.034 -1.674 -2.764 1.550 0.281
H13 -1.050 -1.590 2.575 0.057 0.023 0.026 -1.276 0.305 -0.970 0.045
H14 -0.603 0.664 1.330 0.168 0.112 0.000 -1.151 -1.540 -0.390 0.183
H15 -1.138 0.753 -2.212 0.076 0.009 0.000 -3.207 -0.672 -6.483 0.125
H16 0.478 1.761 0.070 -0.039 -0.056 -0.022 0.017 -0.112 0.278 0.000
H17 -0.118 4.505 -1.521 -0.034 0.012 -0.019 -0.020 -0.235 0.384 0.005
H18 1.817 3.365 -2.468 0.036 0.044 -0.067 -1.474 -0.317 0.832 0.061
H19 -0.427 2.942 -3.280 -0.011 0.011 0.022 0.238 -0.072 0.816 -0.007
H20 1.258 0.553 2.474 -0.020 0.001 -0.001 0.441 -0.513 -0.129 0.005
H21 2.781 -0.485 1.885 0.075 -0.035 0.025 -2.013 0.441 -0.135 0.085
H22 0.783 -2.696 -0.304 0.036 -0.077 -0.166 1.456 2.655 1.680 0.215
H23 2.415 -1.875 0.134 0.018 0.113 0.110 2.305 -0.704 0.491 -0.008
H24 1.372 -1.304 -1.296 0.087 0.004 -0.124 0.292 -0.463 3.511 0.206

Sum of the work: 3.478 eV. Energy above the relaxed shape: 3.539 eV